## Conformers (computed, gas phase, atoms numbered as in the SMILES, hydrogens last, ±0.4 kJ/mol)

### C=CCC(OC)(OC)C(=C)C

conformer,shape,energy above the lowest (kJ/mol)
1,C1-C2-C3-C4 -129°; C2-C3-C4-O5 180°; C3-C4-O5-C6 -179°; C3-C4-O7-C8 -57°; C3-C4-C9-C10 -120°,0.0
2,C1-C2-C3-C4 -130°; C2-C3-C4-O5 56°; C3-C4-O5-C6 55°; C3-C4-O7-C8 179°; C3-C4-C9-C10 119°,0.2
3,C1-C2-C3-C4 -120°; C2-C3-C4-O5 -56°; C3-C4-O5-C6 -56°; C3-C4-O7-C8 176°; C3-C4-C9-C10 79°,4.7
4,C1-C2-C3-C4 -128°; C2-C3-C4-O5 176°; C3-C4-O5-C6 55°; C3-C4-O7-C8 -170°; C3-C4-C9-C10 -96°,7.2
5,C1-C2-C3-C4 115°; C2-C3-C4-O5 175°; C3-C4-O5-C6 56°; C3-C4-O7-C8 -171°; C3-C4-C9-C10 -94°,9.4

### C=CCC(OC)(OC)C(=O)O

conformer,shape,energy above the lowest (kJ/mol)
1,C1-C2-C3-C4 107°; C2-C3-C4-O5 52°; C3-C4-O5-C6 60°; C3-C4-O7-C8 171°; C3-C4-C9-O10 -59°; hydrogen bond O11-H···O5 1.86 Å,0.0
2,C1-C2-C3-C4 128°; C2-C3-C4-O5 -171°; C3-C4-O5-C6 -59°; C3-C4-O7-C8 -175°; C3-C4-C9-O10 81°; hydrogen bond O11-H···O5 1.90 Å,7.7
3,C1-C2-C3-C4 -127°; C2-C3-C4-O5 51°; C3-C4-O5-C6 60°; C3-C4-O7-C8 51°; C3-C4-C9-O10 -39°; hydrogen bond O11-H···O5 1.90 Å,10.9
4,C1-C2-C3-C4 -119°; C2-C3-C4-O5 -167°; C3-C4-O5-C6 -58°; C3-C4-O7-C8 176°; C3-C4-C9-O10 115°,15.6

### C=CCC(OC)(OC)C(=O)OC

conformer,shape,energy above the lowest (kJ/mol)
1,C1-C2-C3-C4 6°; C2-C3-C4-O5 -57°; C3-C4-O5-C6 -52°; C3-C4-O7-C8 -176°; C3-C4-C9-O10 -125°,0.0
2,C1-C2-C3-C4 -130°; C2-C3-C4-O5 53°; C3-C4-O5-C6 57°; C3-C4-O7-C8 176°; C3-C4-C9-O10 115°,0.1
3,C1-C2-C3-C4 -132°; C2-C3-C4-O5 52°; C3-C4-O5-C6 55°; C3-C4-O7-C8 178°; C3-C4-C9-O10 -132°,3.9
4,C1-C2-C3-C4 -131°; C2-C3-C4-O5 51°; C3-C4-O5-C6 59°; C3-C4-O7-C8 173°; C3-C4-C9-O10 23°,6.4
5,C1-C2-C3-C4 -116°; C2-C3-C4-O5 -168°; C3-C4-O5-C6 -56°; C3-C4-O7-C8 173°; C3-C4-C9-O10 -72°,7.1

### C=CCC(OC)(OC)OC(F)(F)F

conformer,shape,energy above the lowest (kJ/mol)
1,C1-C2-C3-C4 -130°; C2-C3-C4-O5 53°; C3-C4-O5-C6 55°; C3-C4-O7-C8 175°; C3-C4-O9-C10 46°,0.0
2,C1-C2-C3-C4 -127°; C2-C3-C4-O5 176°; C3-C4-O5-C6 177°; C3-C4-O7-C8 59°; C3-C4-O9-C10 125°,4.8
3,C1-C2-C3-C4 -120°; C2-C3-C4-O5 -170°; C3-C4-O5-C6 -58°; C3-C4-O7-C8 -178°; C3-C4-O9-C10 -87°,5.8
4,C1-C2-C3-C4 5°; C2-C3-C4-O5 -69°; C3-C4-O5-C6 176°; C3-C4-O7-C8 51°; C3-C4-O9-C10 48°,7.5
5,C1-C2-C3-C4 132°; C2-C3-C4-O5 44°; C3-C4-O5-C6 177°; C3-C4-O7-C8 59°; C3-C4-O9-C10 88°,8.7

### C=CCC(OC)(OC)c1ccc(N)cc1

conformer,shape,energy above the lowest (kJ/mol)
1,C1-C2-C3-C4 -129°; C2-C3-C4-O5 175°; C3-C4-O5-C6 -179°; C3-C4-O7-C8 55°; C3-C4-C9-C10 -69°,0.0
2,C1-C2-C3-C4 113°; C2-C3-C4-O5 171°; C3-C4-O5-C6 55°; C3-C4-O7-C8 -173°; C3-C4-C9-C10 89°,7.1
3,C1-C2-C3-C4 -113°; C2-C3-C4-O5 69°; C3-C4-O5-C6 174°; C3-C4-O7-C8 -56°; C3-C4-C9-C10 -90°,7.2
4,C1-C2-C3-C4 10°; C2-C3-C4-O5 -176°; C3-C4-O5-C6 -180°; C3-C4-O7-C8 -52°; C3-C4-C9-C10 -120°,7.8
5,C1-C2-C3-C4 -135°; C2-C3-C4-O5 78°; C3-C4-O5-C6 -59°; C3-C4-O7-C8 179°; C3-C4-C9-C10 75°,11.1

### C=CCC(OC)(OC)c1ccc(OC)cc1

conformer,shape,energy above the lowest (kJ/mol)
1,C1-C2-C3-C4 -128°; C2-C3-C4-O5 176°; C3-C4-O5-C6 -179°; C3-C4-O7-C8 56°; C3-C4-C9-C10 -68°,0.0
2,C1-C2-C3-C4 -120°; C2-C3-C4-O5 -56°; C3-C4-O5-C6 -56°; C3-C4-O7-C8 179°; C3-C4-C9-C10 -108°,2.2
3,C1-C2-C3-C4 -119°; C2-C3-C4-O5 -59°; C3-C4-O5-C6 -175°; C3-C4-O7-C8 57°; C3-C4-C9-C10 -82°,5.6
4,C1-C2-C3-C4 -10°; C2-C3-C4-O5 176°; C3-C4-O5-C6 180°; C3-C4-O7-C8 52°; C3-C4-C9-C10 121°,8.3
5,C1-C2-C3-C4 135°; C2-C3-C4-O5 46°; C3-C4-O5-C6 -180°; C3-C4-O7-C8 60°; C3-C4-C9-C10 -73°,10.9